Calculated conformers (isolated molecules, atoms numbered as in the SMILES, hydrogens last, ±0.4 kJ/mol):

**SCC=C=CCCl**

{"conformer": "1", "shape": "H8-S1-C2-C3 61°; S1-C2-C3-C4 -117°; C4-C5-C6-Cl7 -115°", "energy_above_the_lowest_kj_per_mol": 0.0}
{"conformer": "2", "shape": "H8-S1-C2-C3 -59°; S1-C2-C3-C4 118°; C4-C5-C6-Cl7 -118°", "energy_above_the_lowest_kj_per_mol": 0.1}
{"conformer": "3", "shape": "H8-S1-C2-C3 60°; S1-C2-C3-C4 -117°; C4-C5-C6-Cl7 -119°", "energy_above_the_lowest_kj_per_mol": 0.7}
{"conformer": "4", "shape": "H8-S1-C2-C3 -167°; S1-C2-C3-C4 -112°; C4-C5-C6-Cl7 119°", "energy_above_the_lowest_kj_per_mol": 5.1}
{"conformer": "5", "shape": "H8-S1-C2-C3 -164°; S1-C2-C3-C4 -115°; C4-C5-C6-Cl7 115°", "energy_above_the_lowest_kj_per_mol": 5.2}

**O=S(=O)(NCCO)c1cccc(CO)c1**

{"conformer": "1", "shape": "O1-S2-N4-C5 -59°; S2-N4-C5-C6 76°; N4-C5-C6-O7 -82°; C5-C6-O7-H21 70°; O1-S2-C8-C9 -152°; hydrogen bond O7-H···O1 1.90 Å", "energy_above_the_lowest_kj_per_mol": 0.0}
{"conformer": "2", "shape": "O1-S2-N4-C5 -170°; S2-N4-C5-C6 -78°; N4-C5-C6-O7 82°; C5-C6-O7-H21 -68°; O1-S2-C8-C9 22°; hydrogen bond O7-H···O3 1.90 Å", "energy_above_the_lowest_kj_per_mol": 0.7}
{"conformer": "3", "shape": "O1-S2-N4-C5 -50°; S2-N4-C5-C6 175°; N4-C5-C6-O7 61°; C5-C6-O7-H21 -172°; O1-S2-C8-C9 21°", "energy_above_the_lowest_kj_per_mol": 1.3}
{"conformer": "4", "shape": "O1-S2-N4-C5 -179°; S2-N4-C5-C6 -174°; N4-C5-C6-O7 -61°; C5-C6-O7-H21 171°; O1-S2-C8-C9 24°", "energy_above_the_lowest_kj_per_mol": 1.5}
{"conformer": "5", "shape": "O1-S2-N4-C5 -170°; S2-N4-C5-C6 -80°; N4-C5-C6-O7 82°; C5-C6-O7-H21 -65°; O1-S2-C8-C9 -156°; hydrogen bond O7-H···O3 1.90 Å", "energy_above_the_lowest_kj_per_mol": 2.4}

**ClC/C=C\C[C@H]1CO1**

{"conformer": "1", "shape": "Cl1-C2-C3-C4 -113°; C3-C4-C5-C6 -84°; C4-C5-C6-C7 -18°", "energy_above_the_lowest_kj_per_mol": 0.0}
{"conformer": "2", "shape": "Cl1-C2-C3-C4 112°; C3-C4-C5-C6 89°; C4-C5-C6-C7 -147°", "energy_above_the_lowest_kj_per_mol": 0.5}
{"conformer": "3", "shape": "Cl1-C2-C3-C4 -104°; C3-C4-C5-C6 110°; C4-C5-C6-C7 -31°", "energy_above_the_lowest_kj_per_mol": 1.8}
{"conformer": "4", "shape": "Cl1-C2-C3-C4 108°; C3-C4-C5-C6 -122°; C4-C5-C6-C7 -142°", "energy_above_the_lowest_kj_per_mol": 2.5}

**C[Si](C)(C)[C@H](Br)CC1CC1**

{"conformer": "1", "shape": "C1-Si2-C5-Br6 63°; Si2-C5-C7-C8 -174°; C5-C7-C8-C9 80°", "energy_above_the_lowest_kj_per_mol": 0.0}
{"conformer": "2", "shape": "C1-Si2-C5-Br6 65°; Si2-C5-C7-C8 -174°; C5-C7-C8-C9 -95°", "energy_above_the_lowest_kj_per_mol": 3.5}
{"conformer": "3", "shape": "C1-Si2-C5-Br6 56°; Si2-C5-C7-C8 57°; C5-C7-C8-C9 -99°", "energy_above_the_lowest_kj_per_mol": 4.2}
{"conformer": "4", "shape": "C1-Si2-C5-Br6 -54°; Si2-C5-C7-C8 -68°; C5-C7-C8-C9 -75°", "energy_above_the_lowest_kj_per_mol": 5.2}

**CS(=O)(=O)[C@@H]1CC[C@H](C)CC1**

{"conformer": "1", "shape": "C1-S2-C5-C6 -61°; S2 on C5 equatorial; C9 on C8 axial", "energy_above_the_lowest_kj_per_mol": 0.0}
{"conformer": "2", "shape": "C1-S2-C5-C6 64°; S2 on C5 equatorial; C9 on C8 axial", "energy_above_the_lowest_kj_per_mol": 1.1}
{"conformer": "3", "shape": "C1-S2-C5-C6 57°; S2 on C5 axial; C9 on C8 equatorial", "energy_above_the_lowest_kj_per_mol": 9.7}
{"conformer": "4", "shape": "C1-S2-C5-C6 -58°", "energy_above_the_lowest_kj_per_mol": 16.7}
{"conformer": "5", "shape": "C1-S2-C5-C6 180°", "energy_above_the_lowest_kj_per_mol": 17.1}

**CSc1c(C(=O)Nc2ncc(F)c(F)n2)ccc2ncccc12**

{"conformer": "1", "shape": "C1-S2-C3-C4 -85°; C3-C4-C5-O6 92°; C4-C5-N7-C8 12°; C5-N7-C8-N9 169°", "energy_above_the_lowest_kj_per_mol": 0.0}
{"conformer": "2", "shape": "C1-S2-C3-C4 -86°; C3-C4-C5-O6 90°; C4-C5-N7-C8 10°; C5-N7-C8-N9 173°", "energy_above_the_lowest_kj_per_mol": 0.1}
{"conformer": "3", "shape": "C1-S2-C3-C4 -88°; C3-C4-C5-O6 92°; C4-C5-N7-C8 10°; C5-N7-C8-N9 -16°", "energy_above_the_lowest_kj_per_mol": 0.6}
{"conformer": "4", "shape": "C1-S2-C3-C4 86°; C3-C4-C5-O6 -90°; C4-C5-N7-C8 -9°; C5-N7-C8-N9 13°", "energy_above_the_lowest_kj_per_mol": 0.6}
{"conformer": "5", "shape": "C1-S2-C3-C4 -111°; C3-C4-C5-O6 -91°; C4-C5-N7-C8 -1°; C5-N7-C8-N9 -178°", "energy_above_the_lowest_kj_per_mol": 6.1}